# Enthalpies of homolysis, computed (isolated molecules, 298.15 K, some bonds left out, ±0.5 kcal/mol)

## Nc1cccc(F)c1C=C[N+](=O)[O-]

bond  radicals formed                                       enthalpy of homolysis (kcal/mol)
C-F   Nc1ccc[c]c1C=C[N+](=O)[O-] + fluorine atom ([F])      125.5
C-C   Nc1[c]c(F)ccc1 + [CH]=C[N+](=O)[O-]                   122.2
C-H   Nc1cc[c]c(F)c1C=C[N+](=O)[O-] + hydrogen atom ([H])   116.5
C-H   Nc1[c]ccc(F)c1C=C[N+](=O)[O-] + hydrogen atom ([H])   114.3
C-H   Nc1cccc(F)c1C=[C][N+](=O)[O-] + hydrogen atom ([H])   114.2
C-H   Nc1c[c]cc(F)c1C=C[N+](=O)[O-] + hydrogen atom ([H])   113.3
C-N   amino radical ([NH2]) + O=[N+]([O-])C=Cc1[c]cccc1F    105.0
C-H   Nc1cccc(F)c1[C]=C[N+](=O)[O-] + hydrogen atom ([H])   103.1
N-H   [NH]c1cccc(F)c1C=C[N+](=O)[O-] + hydrogen atom ([H])  91.0

## O=C(CCl)OP(=O)(O)O

bond  radicals formed                              enthalpy of homolysis (kcal/mol)
O-P   O=C(CCl)O[P](=O)O + hydroxyl radical ([OH])  123.6
O-H   [O]P(=O)(O)OC(=O)CCl + hydrogen atom ([H])   116.8
O-P   [O]C(=O)CCl + O=[P](O)O                      110.2
C-O   O=[C]CCl + [O]P(=O)(O)O                      98.9
C-H   O=C([CH]Cl)OP(=O)(O)O + hydrogen atom ([H])  90.8
C-C   O=[C]OP(=O)(O)O + [CH2]Cl                    89.3
C-Cl  [CH2]C(=O)OP(=O)(O)O + chlorine atom ([Cl])  75.1

## C=CCC(=O)N(C)CC=C

bond  radicals formed                              enthalpy of homolysis (kcal/mol)
C-H   [CH]=CCN(C)C(=O)CC=C + hydrogen atom ([H])   111.5
C-H   [CH]=CCC(=O)N(C)CC=C + hydrogen atom ([H])   111.1
C-H   C=[C]CN(C)C(=O)CC=C + hydrogen atom ([H])    108.6
C-H   C=[C]CC(=O)N(C)CC=C + hydrogen atom ([H])    107.5
C-C   vinyl radical ([CH]=C) + [CH2]C(=O)N(C)CC=C  96.8
C-H   [CH2]N(CC=C)C(=O)CC=C + hydrogen atom ([H])  93.2
C-C   [CH2]N(C)C(=O)CC=C + vinyl radical ([CH]=C)  92.9
C-N   C=CC[C]=O + C=CC[N]C                         91.4
C-N   C=CC[N]C(=O)CC=C + methyl radical ([CH3])    90.3
C-H   C=C[CH]C(=O)N(C)CC=C + hydrogen atom ([H])   82.8
C-H   C=C[CH]N(C)C(=O)CC=C + hydrogen atom ([H])   82.7
C-N   C=CCC(=O)[N]C + allyl radical ([CH2]C=C)     76.0
C-C   allyl radical ([CH2]C=C) + C=CCN(C)[C]=O     70.7

## O=Cc1ncnc(O)n1

bond  radicals formed                          enthalpy of homolysis (kcal/mol)
C-O   O=Cc1n[c]ncn1 + hydroxyl radical ([OH])  120.2
O-H   [O]c1ncnc(C=O)n1 + hydrogen atom ([H])   117.0
C-H   O=Cc1n[c]nc(O)n1 + hydrogen atom ([H])   109.1
C-C   formyl radical ([CH]=O) + Oc1n[c]ncn1    90.0

## CN(C)CC#CCO

bond  radicals formed                           enthalpy of homolysis (kcal/mol)
C-C   [C]#CCN(C)C + [CH2]O                      118.3
C-C   [CH2]N(C)C + [C]#CCO                      115.8
O-H   CN(C)CC#CC[O] + hydrogen atom ([H])       105.8
C-H   [CH2]N(C)CC#CCO + hydrogen atom ([H])     93.0
C-H   CN(C)CC#C[CH]O + hydrogen atom ([H])      83.7
C-N   methyl radical ([CH3]) + C[N]CC#CCO       80.4
C-O   [CH2]C#CCN(C)C + hydroxyl radical ([OH])  80.4
C-H   CN(C)[CH]C#CCO + hydrogen atom ([H])      80.3
C-N   C[N]C + [CH2]C#CCO                        67.6

## C(=CC12COCC1CSCN2)c1cccnn1

bond  radicals formed                                      enthalpy of homolysis (kcal/mol)
C-H   [c]1cnnc(C=CC23COCC2CSCN3)c1 + hydrogen atom ([H])   115.9
C-C   [CH]=CC12COCC1CSCN2 + [c]1cccnn1                     114.0
C-H   [c]1ccc(C=CC23COCC2CSCN3)nn1 + hydrogen atom ([H])   113.9
C-H   [C](=Cc1cccnn1)C12COCC1CSCN2 + hydrogen atom ([H])   111.3
C-H   [c]1ccnnc1C=CC12COCC1CSCN2 + hydrogen atom ([H])     110.4
C-H   [C](=CC12COCC1CSCN2)c1cccnn1 + hydrogen atom ([H])   109.3
C-H   C(=CC12COC[C]1CSCN2)c1cccnn1 + hydrogen atom ([H])   100.5
N-H   C(=CC12COCC1CSC[N]2)c1cccnn1 + hydrogen atom ([H])   98.7
C-C   [CH]=Cc1cccnn1 + C1N[C]2COCC2CS1                     98.0
C-H   [CH]1OCC2CSCNC12C=Cc1cccnn1 + hydrogen atom ([H])    95.3
C-H   [CH]1SCNC2(C=Cc3cccnn3)COCC12 + hydrogen atom ([H])  93.9
C-H   [CH]1OCC2(C=Cc3cccnn3)NCSCC12 + hydrogen atom ([H])  93.5
C-H   [CH]1NC2(C=Cc3cccnn3)COCC2CS1 + hydrogen atom ([H])  92.4

## CC(=O)OC1CC(C#N)C(=O)O1

bond  radicals formed                                    enthalpy of homolysis (kcal/mol)
C-C   CC(=O)OC1C[CH]C(=O)O1 + [C]#N                      110.3
C-H   CC(=O)OC1[CH]C(C#N)C(=O)O1 + hydrogen atom ([H])   102.8
C-H   CC(=O)O[C]1CC(C#N)C(=O)O1 + hydrogen atom ([H])    101.0
C-H   [CH2]C(=O)OC1CC(C#N)C(=O)O1 + hydrogen atom ([H])  99.1
C-O   acetyl radical (C[C]=O) + N#CC1CC([O])OC1=O        99.0
C-C   methyl radical ([CH3]) + N#CC1CC(O[C]=O)OC1=O      95.6
C-O   CC([O])=O + N#CC1C[CH]OC1=O                        91.6
C-H   CC(=O)OC1C[C](C#N)C(=O)O1 + hydrogen atom ([H])    88.6